# Bond strengths (calculated, isolated molecules, 298.15 K, from a machine-learned potential, ±0.5 kcal/mol)

## C#Cc1cccc(NCCN)c1

bond: radicals formed, bond dissociation enthalpy (kcal/mol)
C-C: [C]#C + NCCNc1c[c]ccc1, 139.7
C-N: C#Cc1c[c]ccc1 + [NH]CCN, 101.8
C-N: C#Cc1cccc([NH])c1 + [CH2]CN, 76.3
C-C: C#Cc1cccc(N[CH2])c1 + [CH2]N, 75.8
C-N: C#Cc1cccc(NC[CH2])c1 + amino radical ([NH2]), 88.1
C-H: [C]#Cc1cccc(NCCN)c1 + hydrogen atom ([H]), 129.4
C-H: C#Cc1[c]ccc(NCCN)c1 + hydrogen atom ([H]), 114.9
C-H: C#Cc1c[c]cc(NCCN)c1 + hydrogen atom ([H]), 112.5
C-H: C#Cc1cc[c]c(NCCN)c1 + hydrogen atom ([H]), 113.0
N-H: C#Cc1cccc([N]CCN)c1 + hydrogen atom ([H]), 89.8
C-H: C#Cc1cccc(N[CH]CN)c1 + hydrogen atom ([H]), 90.3
C-H: C#Cc1cccc(NC[CH]N)c1 + hydrogen atom ([H]), 93.6
N-H: C#Cc1cccc(NCC[NH])c1 + hydrogen atom ([H]), 100.4
C-H: C#Cc1[c]c(NCCN)ccc1 + hydrogen atom ([H]), 113.9

## C#Cc1cccc(NCCO)c1

C-C: [C]#C + OCCNc1c[c]ccc1, 139.7
C-N: C#Cc1c[c]ccc1 + [NH]CCO, 100.2
C-N: C#Cc1cccc([NH])c1 + [CH2]CO, 75.2
C-C: C#Cc1cccc(N[CH2])c1 + [CH2]O, 79.1
C-O: C#Cc1cccc(NC[CH2])c1 + hydroxyl radical ([OH]), 95.6
C-H: [C]#Cc1cccc(NCCO)c1 + hydrogen atom ([H]), 129.6
C-H: C#Cc1[c]ccc(NCCO)c1 + hydrogen atom ([H]), 114.9
C-H: C#Cc1c[c]cc(NCCO)c1 + hydrogen atom ([H]), 112.6
C-H: C#Cc1cc[c]c(NCCO)c1 + hydrogen atom ([H]), 112.8
N-H: C#Cc1cccc([N]CCO)c1 + hydrogen atom ([H]), 87.7
C-H: C#Cc1cccc(N[CH]CO)c1 + hydrogen atom ([H]), 90.1
C-H: C#Cc1cccc(NC[CH]O)c1 + hydrogen atom ([H]), 94.1
O-H: C#Cc1cccc(NCC[O])c1 + hydrogen atom ([H]), 105.6
C-H: C#Cc1[c]c(NCCO)ccc1 + hydrogen atom ([H]), 113.7